Computed molecules in contact (isolated molecules, best geometry found, against the relaxed molecules far apart, ±0.4 kJ/mol):

pair	energy gained on contact (kJ/mol)	closest contact
CO[SiH2]C#N with trimethylamine, CN(C)C	55.0	Si···N 2.29 Å
ammonium, [NH4+] with N-methylacetamide, CNC(C)=O	148.5	H···O 1.45 Å
chloride, [Cl-] with water, O	63.0	Cl···H 2.14 Å
N=C(O)CCl with pyridine, c1ccncc1	51.5	H···N 1.73 Å
acetic acid, CC(=O)O with isobutane, CC(C)C	11.1	H···H 2.14 Å
N[C@@H](O)CCF with bromomethane, CBr	16.8	O···H 2.30 Å
FC(F)[C@@H]1C=N1 with pyridine, c1ccncc1	23.8	H···N 2.22 Å
C[P@@H]C1CC1 with formamide, NC=O	26.9	H···O 2.53 Å
O[C@@H]1O[C@@H]1[SiH3] with chlorobenzene, Clc1ccccc1	23.1	O···H 2.33 Å
C#C/C=C/N with N-methylacetamide, CNC(C)=O	35.6	H···O 1.96 Å
pyrrole, c1cc[nH]c1 with bromomethane, CBr	20.1	N···H 2.61 Å
O=C(S)C1CC1 with thiophene, c1ccsc1	17.3	H···C 2.78 Å